Calculated heats of reaction (isolated molecules, 298.15 K, from a machine-learned potential, ±0.03 eV):

| reaction | type | heat of reaction (eV) |
| --- | --- | --- |
| CC(C)(C)C1CCN(C#N)C(=O)C1 + C -> CC(C)C + CC1CCN(C#N)C(=O)C1 | exchange of groups with methane | 0.111 |
| CC(C)(C)C1CCN(C#N)C(=O)C1 + O -> CC(C)(C)C1CCN(C(N)=O)C(=O)C1 | addition of water to the C≡N bond | -1.539 |
| CC(C)(C)C1CCN(C#N)C(=O)C1 + ClCl -> CC(C)(C)C1CC(=O)N(C#N)CC1Cl + Cl | chlorination of a saturated carbon | -1.192 |
| CC(C)(C)C1CCN(C#N)C(=O)C1 + ClCl -> CC(C)(C)C1(Cl)CCN(C#N)C(=O)C1 + Cl | chlorination of a saturated carbon | -1.322 |
| O=C1OC(Br)CC1Br + Cl -> O=C1OC(Br)CC1Cl + Br | exchange of bromine for chlorine | 0.092 |
| O=C1OC(Br)CC1Br + Cl -> O=C1OC(Cl)CC1Br + Br | exchange of bromine for chlorine | 0.051 |
| O=C1OC(Br)CC1Br + N -> NC1CC(Br)C(=O)O1 + Br | exchange of bromine for amino | -0.216 |
| O=C1OC(Br)CC1Br -> O=C1C=CC(Br)O1 + Br | loss of hydrogen bromide | 0.456 |
| COC=C(CC(C)=O)C1CC1 + Cl -> COC(Cl)C(CC(C)=O)C1CC1 | addition of hydrogen chloride to the C=C bond | -0.723 |
| COC=C(CC(C)=O)C1CC1 + Cl -> COCC(Cl)(CC(C)=O)C1CC1 | addition of hydrogen chloride to the C=C bond | -0.556 |
| COC=C(CC(C)=O)C1CC1 + C=CC=C -> COC1CC=CCC1(CC(C)=O)C1CC1 | Diels-Alder reaction with 1,3-butadiene | -1.580 |
| COC=C(CC(C)=O)C1CC1 + C#N -> COC=C(CC(C)(O)C#N)C1CC1 | addition of hydrogen cyanide to the carbonyl group | -0.551 |
| O=[N+]([O-])c1ccc(NC(=S)NS)cc1 + O[N+](=O)[O-] -> O=[N+]([O-])c1ccc(NC(=S)NS)cc1[N+](=O)[O-] + O | nitration of the aromatic ring with nitric acid | -0.795 |
| O=[N+]([O-])c1ccc(NC(=S)NS)cc1 + ClCl -> O=[N+]([O-])c1ccc(NC(=S)NS)cc1Cl + Cl | chlorination of the aromatic ring | -0.944 |
| O=[N+]([O-])c1ccc(NC(=S)NS)cc1 + ClCl -> O=[N+]([O-])c1ccc(NC(=S)NS)c(Cl)c1 + Cl | chlorination of the aromatic ring | -1.241 |
| O=[N+]([O-])c1ccc(NC(=S)NS)cc1 + 3 [H][H] -> Nc1ccc(NC(=S)NS)cc1 + 2 O | reduction of the nitro group with hydrogen | -4.712 |
| CC1CC(CO)(S(N)(=O)=O)C(F)S1 + OO -> CC1CC(CO)(S(N)(=O)=O)C(F)S1=O + O | oxidation of the sulfur atom with hydrogen peroxide | -1.955 |
| CC1CC(CO)(S(N)(=O)=O)C(F)S1 + ClCl -> NS(=O)(=O)C1(CO)CC(CCl)SC1F + Cl | chlorination of a saturated carbon | -1.067 |
| CC1CC(CO)(S(N)(=O)=O)C(F)S1 + ClCl -> CC1CC(CO)(S(N)(=O)=O)C(F)(Cl)S1 + Cl | chlorination of a saturated carbon | -1.003 |
| CC1CC(CO)(S(N)(=O)=O)C(F)S1 -> CC1CC(C=O)(S(N)(=O)=O)C(F)S1 + [H][H] | loss of hydrogen from the alcohol | 0.986 |
| C[Si](C)(C)CC(N)(S)C#N + O -> C[Si](C)(C)CC(N)(S)C(N)=O | addition of water to the C≡N bond | -0.969 |
| C[Si](C)(C)CC(N)(S)C#N + C -> CC[Si](C)(C)C + N#CC(N)S | exchange of groups with methane | 0.380 |
| C[Si](C)(C)CC(N)(S)C#N + ClCl -> C[Si](C)(CCl)CC(N)(S)C#N + Cl | chlorination of a saturated carbon | -1.145 |
| C[Si](C)(C)CC(N)(S)C#N + ClCl -> C[Si](C)(C)C(Cl)C(N)(S)C#N + Cl | chlorination of a saturated carbon | -1.131 |
| COC(=O)N1CCC(OC(C)=O)C1 + ClCl -> COC(=O)N1CC(OC(C)=O)CC1Cl + Cl | chlorination of a saturated carbon | -1.364 |
| COC(=O)N1CCC(OC(C)=O)C1 + C -> CC + COC(=O)N1CCC(OC=O)C1 | exchange of groups with methane | 0.442 |
| COC(=O)N1CCC(OC(C)=O)C1 + O -> CC(=O)OC1CCN(C(=O)O)C1 + CO | hydrolysis of the C(=O)-O bond | 0.178 |
| COC(=O)N1CCC(OC(C)=O)C1 + ClCl -> COC(=O)N1CCC(OC(C)=O)C1Cl + Cl | chlorination of a saturated carbon | -1.390 |